Heats of reaction, calculated (isolated molecules, 298.15 K, from a machine-learned potential, ±0.6 kcal/mol):

reaction	type	reaction enthalpy (kcal/mol)	Gibbs energy of reaction (kcal/mol)	log10 K
CC(C)CCC(C)Cl ⇌ C=CCCC(C)C + hydrogen chloride (Cl)	loss of hydrogen chloride	18.0	6.9	-5.1
CC(C)CCC(C)Cl + methane (C) ⇌ CCCC(C)C + chloroethane (CCCl)	exchange of groups with methane	6.1	3.4	-2.5
CC(C)CCC(C)Cl + chlorine (ClCl) ⇌ CC(C)CCC(Cl)CCl + hydrogen chloride (Cl)	chlorination of a saturated carbon	-27.8	-27.1	19.9
CC(C)CCC(C)Cl + water (O) ⇌ CC(C)CCC(C)O + hydrogen chloride (Cl)	exchange of chlorine for hydroxyl	5.9	5.9	-4.3
CC(C)CCC(C)Cl + methane (C) ⇌ propane (CCC) + CCCC(C)Cl	exchange of groups with methane	4.0	1.7	-1.3
CC(C)CCC(C)Cl + chlorine (ClCl) ⇌ CC(Cl)CCC(C)(C)Cl + hydrogen chloride (Cl)	chlorination of a saturated carbon	-34.2	-33.3	24.4
CC(C)CCC(C)Cl ⇌ CC=CCC(C)C + hydrogen chloride (Cl)	loss of hydrogen chloride	15.1	3.7	-2.7
N=C(Br)CO + hydrogen chloride (Cl) ⇌ N=C(Cl)CO + hydrogen bromide (Br)	exchange of bromine for chlorine	0.9	1.0	-0.7
N=C(Br)CO + chlorine (ClCl) ⇌ N=C(Br)C(O)Cl + hydrogen chloride (Cl)	chlorination of a saturated carbon	-29.6	-28.8	21.1
N=C(Br)CO + methane (C) ⇌ ethanol (CCO) + N=CBr	exchange of groups with methane	9.4	7.4	-5.4
N=C(Br)CO + hydrogen ([H][H]) ⇌ NC(Br)CO	hydrogenation of the C=N bond	-23.9	-15.0	11.0
N=C(Br)CO + methane (C) ⇌ CC(=N)Br + methanol (CO)	exchange of groups with methane	5.4	3.3	-2.5
N=C(Br)CO ⇌ N=C(Br)C=O + hydrogen ([H][H])	loss of hydrogen from the alcohol	23.0	14.4	-10.5
C=C(C)CP[N+](=O)[O-] + bromine (BrBr) ⇌ CC(Br)(CBr)CP[N+](=O)[O-]	addition of bromine to the C=C bond	-26.4	-14.1	10.4
C=C(C)CP[N+](=O)[O-] + hydrogen chloride (Cl) ⇌ CC(C)(Cl)CP[N+](=O)[O-]	addition of hydrogen chloride to the C=C bond	-16.7	-5.3	3.9
C=C(C)CP[N+](=O)[O-] + hydrogen ([H][H]) ⇌ CC(C)CP[N+](=O)[O-]	hydrogenation of the C=C bond	-28.0	-19.3	14.2
C=C(C)CP[N+](=O)[O-] + 1,3-butadiene (C=CC=C) ⇌ CC1(CP[N+](=O)[O-])CC=CCC1	Diels-Alder reaction with 1,3-butadiene	-37.7	-22.1	16.2
C=C(C)CP[N+](=O)[O-] + water (O) ⇌ CC(CO)CP[N+](=O)[O-]	addition of water to the C=C bond	-6.8	4.6	-3.4
C=C(C)CP[N+](=O)[O-] + hydrogen bromide (Br) ⇌ CC(C)(Br)CP[N+](=O)[O-]	addition of hydrogen bromide to the C=C bond	-18.2	-6.7	4.9
C=C(C)CP[N+](=O)[O-] + chlorine (ClCl) ⇌ C=C(C)C(Cl)P[N+](=O)[O-] + hydrogen chloride (Cl)	chlorination of a saturated carbon	-25.9	-25.6	18.7
C=C(C)CP[N+](=O)[O-] + methane (C) ⇌ C=CCP[N+](=O)[O-] + ethane (CC)	exchange of groups with methane	6.0	5.0	-3.7
CCCS(=O)(=O)NCC + methane (C) ⇌ propane (CCC) + CCNS(C)(=O)=O	exchange of groups with methane	3.6	1.9	-1.4
CCCS(=O)(=O)NCC + chlorine (ClCl) ⇌ CCNS(=O)(=O)CC(C)Cl + hydrogen chloride (Cl)	chlorination of a saturated carbon	-29.7	-28.8	21.1
CCCS(=O)(=O)NCC + chlorine (ClCl) ⇌ CCCS(=O)(=O)NC(C)Cl + hydrogen chloride (Cl)	chlorination of a saturated carbon	-32.8	-32.2	23.6
O=C1NCC1C(F)(F)F + methane (C) ⇌ CC1CNC1=O + fluoroform (FC(F)F)	exchange of groups with methane	5.4	3.6	-2.6
O=C1NCC1C(F)(F)F + chlorine (ClCl) ⇌ O=C1NCC1(Cl)C(F)(F)F + hydrogen chloride (Cl)	chlorination of a saturated carbon	-23.8	-23.0	16.9
O=C1NCC1C(F)(F)F + chlorine (ClCl) ⇌ O=C1NC(Cl)C1C(F)(F)F + hydrogen chloride (Cl)	chlorination of a saturated carbon	-29.5	-28.9	21.2
CCN=CCF + chlorine (ClCl) ⇌ CCN=CC(F)Cl + hydrogen chloride (Cl)	chlorination of a saturated carbon	-30.5	-29.8	21.8
CCN=CCF + methane (C) ⇌ C=NCC + CCF	exchange of groups with methane	4.8	3.3	-2.4
CCN=CCF + chlorine (ClCl) ⇌ CC(Cl)N=CCF + hydrogen chloride (Cl)	chlorination of a saturated carbon	-32.8	-31.9	23.4
CCN=CCF + hydrogen ([H][H]) ⇌ CCNCCF	hydrogenation of the C=N bond	-22.1	-13.1	9.6
CCN=CCF + methane (C) ⇌ CC=NCC + fluoromethane (CF)	exchange of groups with methane	2.8	1.7	-1.3
OCc1cc[nH]c1O + nitric acid (O[N+](=O)[O-]) ⇌ O=[N+]([O-])c1cc(CO)c(O)[nH]1 + water (O)	nitration of the aromatic ring with nitric acid	-32.7	-31.1	22.8
OCc1cc[nH]c1O + chlorine (ClCl) ⇌ OCc1c(Cl)c[nH]c1O + hydrogen chloride (Cl)	chlorination of the aromatic ring	-27.9	-27.6	20.2
OCc1cc[nH]c1O + nitric acid (O[N+](=O)[O-]) ⇌ O=[N+]([O-])c1c[nH]c(O)c1CO + water (O)	nitration of the aromatic ring with nitric acid	-32.9	-31.6	23.2
OCc1cc[nH]c1O + chlorine (ClCl) ⇌ OCc1cc(Cl)[nH]c1O + hydrogen chloride (Cl)	chlorination of the aromatic ring	-26.6	-26.3	19.3
OCc1cc[nH]c1O + chlorine (ClCl) ⇌ Oc1[nH]ccc1C(O)Cl + hydrogen chloride (Cl)	chlorination of a saturated carbon	-33.6	-32.9	24.1
OCc1cc[nH]c1O ⇌ O=Cc1cc[nH]c1O + hydrogen ([H][H])	loss of hydrogen from the alcohol	6.2	-1.8	1.3
C1CC2NNCC2CN1 + chlorine (ClCl) ⇌ ClC1NCCC2NNCC12 + hydrogen chloride (Cl)	chlorination of a saturated carbon	-30.8	-30.3	22.2
C1CC2NNCC2CN1 + chlorine (ClCl) ⇌ ClC12CCNCC1CNN2 + hydrogen chloride (Cl)	chlorination of a saturated carbon	-35.4	-34.7	25.4
COCN=CCS + hydrogen ([H][H]) ⇌ COCNCCS	hydrogenation of the C=N bond	-23.3	-14.2	10.4
COCN=CCS + chlorine (ClCl) ⇌ COCN=CC(S)Cl + hydrogen chloride (Cl)	chlorination of a saturated carbon	-26.6	-26.3	19.3
COCN=CCS + chlorine (ClCl) ⇌ SCC=NCOCCl + hydrogen chloride (Cl)	chlorination of a saturated carbon	-31.6	-30.8	22.6
COCN=CCS + methane (C) ⇌ C=NCOC + CCS	exchange of groups with methane	8.2	6.5	-4.8
COCN=CCS + methane (C) ⇌ CC=NCOC + methanethiol (CS)	exchange of groups with methane	3.3	1.4	-1.0
CBN + chlorine (ClCl) ⇌ NBCCl + hydrogen chloride (Cl)	chlorination of a saturated carbon	-28.5	-27.8	20.4
CSc1cnno1 + hydrogen peroxide (OO) ⇌ CS(=O)c1cnno1 + water (O)	oxidation of the sulfur atom with hydrogen peroxide	-45.4	-43.9	32.2
CSc1cnno1 + chlorine (ClCl) ⇌ ClCSc1cnno1 + hydrogen chloride (Cl)	chlorination of a saturated carbon	-24.7	-24.0	17.6
CSc1cnno1 + nitric acid (O[N+](=O)[O-]) ⇌ CSc1onnc1[N+](=O)[O-] + water (O)	nitration of the aromatic ring with nitric acid	-24.0	-22.4	16.4
CSc1cnno1 + chlorine (ClCl) ⇌ CSc1onnc1Cl + hydrogen chloride (Cl)	chlorination of the aromatic ring	-24.5	-23.9	17.5
N#CC=C[SiH3] + 1,3-butadiene (C=CC=C) ⇌ N#CC1CC=CCC1[SiH3]	Diels-Alder reaction with 1,3-butadiene	-37.6	-23.0	16.9
N#CC=C[SiH3] + hydrogen chloride (Cl) ⇌ N#CCC([SiH3])Cl	addition of hydrogen chloride to the C=C bond	-11.0	-0.5	0.4
N#CC=C[SiH3] + water (O) ⇌ NC(=O)C=C[SiH3]	addition of water to the C≡N bond	-19.6	-7.9	5.8
N#CC=C[SiH3] + hydrogen ([H][H]) ⇌ N#CCC[SiH3]	hydrogenation of the C=C bond	-29.0	-20.6	15.1
N#CC=C[SiH3] + methane (C) ⇌ hydrogen cyanide (C#N) + CC=C[SiH3]	exchange of groups with methane	7.6	7.2	-5.3
N#CC=C[SiH3] + hydrogen bromide (Br) ⇌ N#CCC([SiH3])Br	addition of hydrogen bromide to the C=C bond	-13.8	-3.2	2.3
N#CC=C[SiH3] + hydrogen bromide (Br) ⇌ N#CC(Br)C[SiH3]	addition of hydrogen bromide to the C=C bond	-11.5	-1.1	0.8
N#CC=C[SiH3] + bromine (BrBr) ⇌ N#CC(Br)C([SiH3])Br	addition of bromine to the C=C bond	-19.6	-8.4	6.1